Torsional energies of c1coc([C@@H]2[C@@H]3[C@H]2[C@H]3[C@@H]2CO2)c1 (computed, isolated molecules, the rest relaxed at each angle, atoms numbered as in the SMILES, hydrogens last, from a machine-learned potential, ±0.1 kcal/mol)

C7-C8-C9-C10 angle (degrees): relative energy (kcal/mol)
0: 1.3
30: 1.4
60: 2.4
90: 1.5
120: 0.4
150: 1.5
180: 2.5
210: 1.0
240: 0.0
270: 1.2
300: 2.6
330: 2.0